Calculated positions (Å) and forces (kJ/mol/Å, ±0.9), distorted molecules. Atoms in the order of the SMILES, hydrogens last

# C=C(C)CC(=O)O[C@@H](C)CCC(C)=O

Energy above the relaxed shape: 41.8 kJ/mol

atom x y z Fx Fy Fz
C1 -2.705 -1.319 -0.103 147.4 -104.1 71.0
C2 -1.561 -1.919 0.335 -213.3 175.5 86.4
C3 -0.893 -3.005 -0.368 134.7 0.2 -116.5
C4 -0.973 -1.506 1.688 -132.0 2.5 -71.0
C5 0.428 -1.136 1.533 201.1 71.2 17.3
O6 1.369 -1.684 2.057 -10.2 -25.8 1.9
O7 0.580 -0.053 0.751 36.8 26.5 -21.8
C8 1.953 0.467 0.552 -78.1 47.4 89.6
C9 2.596 -0.308 -0.564 51.4 104.8 -37.5
C10 1.773 1.980 0.263 -4.9 -134.8 99.8
C11 0.739 2.262 -0.794 25.1 133.6 27.0
C12 -0.684 2.320 -0.267 143.2 16.3 -46.2
C13 -1.731 2.000 -1.215 -205.6 -30.3 -193.2
O14 -0.912 2.687 0.843 -37.6 44.8 166.8
H15 -3.208 -0.572 0.476 -3.7 31.9 15.4
H16 -3.183 -1.674 -0.987 -21.8 -7.2 -55.9
H17 0.133 -2.677 -0.672 -54.1 -34.6 29.3
H18 -0.786 -3.882 0.247 8.6 -34.6 26.5
H19 -1.399 -3.271 -1.290 -18.4 -6.0 -2.7
H20 -1.507 -0.641 2.116 5.2 -42.1 -24.1
H21 -1.014 -2.348 2.358 -4.7 -22.1 32.6
H22 2.506 0.337 1.520 -45.5 -1.0 -92.6
H23 2.035 -0.252 -1.503 10.9 11.0 19.9
H24 3.630 0.043 -0.722 -42.2 5.9 -6.5
H25 2.680 -1.312 -0.275 0.6 -146.5 32.2
H26 1.497 2.478 1.199 2.7 -2.1 -24.1
H27 2.765 2.289 -0.010 37.7 52.2 -30.7
H28 0.943 3.292 -1.183 -26.9 -75.2 -2.5
H29 0.803 1.564 -1.595 5.0 -38.4 -79.0
H30 -1.601 2.527 -2.206 7.3 -52.7 96.5
H31 -2.736 2.271 -0.824 72.1 -18.1 -13.9
H32 -1.732 0.911 -1.424 9.0 51.6 6.3

Bond to hydrogen, length, relaxed length, force on H away from its neighbour:
C1–H15 1.071 1.082 32.3
C1–H16 1.066 1.082 58.5
C3–H17 1.119 1.092 -67.7
C3–H18 1.076 1.091 44.2
C3–H19 1.085 1.087 12.3
C4–H20 1.103 1.089 -44.9
C4–H21 1.077 1.089 37.7
C8–H22 1.122 1.088 -102.2
C9–H23 1.095 1.089 -22.1
C9–H24 1.103 1.089 -36.7
C9–H25 1.048 1.088 149.3
C10–H26 1.096 1.090 -22.2
C10–H27 1.074 1.091 57.6
C11–H28 1.120 1.094 -73.2
C11–H29 1.064 1.090 84.9
C13–H30 1.130 1.090 -108.4
C13–H31 1.112 1.085 -74.5
C13–H32 1.109 1.092 -51.9

# C#C[C@@H](CN)CC(=O)O

Energy above the relaxed shape: 41.2 kJ/mol

atom x y z Fx Fy Fz
C1 -2.113 2.009 -0.614 -697.4 351.2 -236.4
C2 -1.113 1.542 -0.295 604.1 -314.6 223.5
C3 0.128 0.842 0.146 -39.0 46.1 -90.2
C4 -0.155 -0.139 1.277 -45.9 152.7 163.1
N5 -0.886 -1.290 0.800 85.1 -29.4 -39.5
C6 0.750 0.152 -1.075 28.8 52.6 -55.9
C7 1.949 -0.691 -0.701 3.2 -38.5 -107.1
O8 3.090 -0.354 -0.914 -61.5 -29.3 54.8
O9 1.616 -1.925 -0.280 108.1 -2.9 24.8
H10 -3.047 2.514 -0.944 140.1 -80.1 51.5
H11 0.845 1.601 0.460 -7.5 -5.8 32.4
H12 0.808 -0.459 1.732 -67.3 11.3 -26.5
H13 -0.749 0.461 2.062 91.5 -88.0 -82.1
H14 -1.163 -1.862 1.558 -12.7 -64.1 81.2
H15 -1.730 -1.030 0.349 -69.1 45.3 -54.3
H16 1.111 0.893 -1.806 -20.2 -12.4 43.3
H17 0.006 -0.453 -1.598 8.7 -9.4 21.1
H18 0.676 -1.967 -0.047 -49.0 15.1 -3.6

Bond to hydrogen, length, relaxed length, force on H away from its neighbour:
C1–H10 1.112 1.062 -169.4
C3–H11 1.090 1.091 0.4
C4–H12 1.112 1.090 -72.4
C4–H13 1.153 1.092 -148.8
N5–H14 0.989 1.011 102.8
N5–H15 0.992 1.014 95.4
C6–H16 1.102 1.086 -43.7
C6–H17 1.092 1.090 -10.8
O9–H18 0.969 0.981 46.0

# O=S(=O)(O)OCC(F)(F)F

Energy above the relaxed shape: 26.8 kJ/mol

atom x y z Fx Fy Fz
O1 0.140 1.814 -2.315 0.2 -5.1 3.3
S2 0.558 0.637 -1.661 3.9 8.8 -5.5
O3 0.659 -0.621 -2.291 -0.8 -2.7 0.8
O4 1.964 0.884 -0.993 -2.4 -3.4 -1.1
O5 -0.377 0.506 -0.401 -2.1 -3.4 0.4
C6 -0.241 -0.701 0.350 17.1 39.2 23.6
C7 -1.043 -0.512 1.615 43.0 147.6 142.5
F8 -0.537 0.607 2.415 -119.0 -267.2 -189.3
F9 -2.327 -0.288 1.362 56.9 20.2 28.1
F10 -0.950 -1.622 2.352 8.2 66.3 -7.5
H11 2.041 1.821 -0.773 0.1 2.4 1.1
H12 -0.637 -1.544 -0.210 -5.7 -2.2 4.4
H13 0.799 -0.877 0.621 0.4 -0.5 -0.8

Bond to hydrogen, length, relaxed length, force on H away from its neighbour:
O4–H11 0.966 0.966 2.6
C6–H12 1.087 1.087 1.5
C6–H13 1.089 1.089 0.3

# FC(F)(F)OC/N=C\S

Energy above the relaxed shape: 121.5 kJ/mol

atom x y z Fx Fy Fz
F1 0.516 -0.438 -2.786 -147.3 36.3 110.1
C2 -0.641 0.024 -2.197 -225.1 -119.3 -407.7
F3 -1.446 0.487 -3.284 165.5 -91.3 218.7
F4 -1.323 -1.033 -1.651 123.8 104.9 -82.1
O5 -0.480 1.017 -1.377 73.8 -50.7 127.4
C6 0.147 0.501 -0.200 403.0 336.1 191.0
N7 -0.726 0.111 0.808 -23.5 -61.6 222.4
C8 -0.232 -0.234 1.955 146.9 90.8 -264.0
S9 1.618 -0.219 2.282 -202.8 -77.8 186.5
H10 0.888 1.450 0.201 -215.9 -198.0 -93.7
H11 0.973 -0.229 -0.323 -83.6 -12.1 -90.7
H12 -0.872 -0.535 2.736 -45.2 -30.3 80.1
H13 1.455 -0.714 3.632 30.3 73.0 -197.8

Bond to hydrogen, length, relaxed length, force on H away from its neighbour:
C6–H10 1.269 1.091 -303.7
C6–H11 1.109 1.093 -44.2
C8–H12 1.054 1.083 95.5
S9–H13 1.447 1.335 -212.9